Proton affinities, calculated (isolated molecules, 298.15 K, ±0.6 kcal/mol):

**CC(=O)NC1CCC=C1N**

| ion formed | atom | proton affinity (kcal/mol) |
| --- | --- | --- |
| CC(=[OH+])NC1CCC=C1N | O | 226.0 |
| CC(=O)NC1CCC=C1[NH3+] | N | 225.8 |

**CN(C)C(CO)NC(=O)c1ccccc1**

| ion formed | atom | proton affinity (kcal/mol) |
| --- | --- | --- |
| C[NH+](C)C(CO)NC(=O)c1ccccc1 | N | 236.2 |
| CN(C)C(CO)NC(=[OH+])c1ccccc1 | O | 224.1 |